## Tautomeric equilibria, computed (gas phase, 298.15 K, ±0.4 kcal/mol)

tautomer A: tautomer B; ΔH (A to B) (kcal/mol); ΔG (A to B) (kcal/mol)
CC(C)c1nnsc1S: CC(C)c1n[nH]sc1=S; 5.3; 6.4
CC(C)c1nnsc1S: CC(C)C1N=NSC1=S; 11.6; 12.6
CC(C)c1scnc1S: CC(C)C1SC=NC1=S; 9.7; 10.6